Bonds broken and formed (calculated, isolated molecules, 298.15 K, bond dissociation enthalpies in kJ/mol, machine-learned potential, ±2 kJ/mol):

CC(C)C(C)CCl + hydrogen sulfide (S) -> methanethiol (CS) + CCC(C)CCl
Broken: C-C in CC(C)C(C)CCl 366, S-H in hydrogen sulfide (S) 380
Formed: C-S in methanethiol (CS) 311, C-H in CCC(C)CCl 414
ΔH = 746 - 725 = 21 kJ/mol

CCc1ccnc(C)n1 + hydrogen chloride (Cl) -> chloromethane (CCl) + CCc1ccncn1
Broken: C-C in CCc1ccnc(C)n1 428, Cl-H in hydrogen chloride (Cl) 431
Formed: C-Cl in chloromethane (CCl) 350, C-H in CCc1ccncn1 454
ΔH = 859 - 804 = 55 kJ/mol

c1nc2c(s1)CCCS2 + hydrogen chloride (Cl) -> ClC1CCc2scnc2S1 + hydrogen ([H][H])
Broken: C-H in c1nc2c(s1)CCCS2 386, Cl-H in hydrogen chloride (Cl) 431
Formed: C-Cl in ClC1CCc2scnc2S1 319, H-H in hydrogen ([H][H]) 435
ΔH = 817 - 754 = 63 kJ/mol

COCC(O)CO + hydrogen bromide (Br) -> COCC(Br)CO + water (O)
Broken: C-O in COCC(O)CO 412, Br-H in hydrogen bromide (Br) 365
Formed: C-Br in COCC(Br)CO 302, O-H in water (O) 496
ΔH = 777 - 798 = -21 kJ/mol